## Conformers of CS[C@H]1[C@H]2CN[C@H](F)O[C@@]12F (computed, gas phase, atoms numbered as in the SMILES, hydrogens last, ±0.1 kcal/mol)

conformer: shape, relative energy (kcal/mol)
1: C1-S2-C3-C4 -141°, 0.00
2: C1-S2-C3-C4 84°, 1.19
3: C1-S2-C3-C4 -143°, 2.64
4: C1-S2-C3-C4 86°, 3.59
5: C1-S2-C3-C4 -138°, 4.13